Computed positions (Å), displacements from the relaxed shape (Å), forces (eV/Å, ±0.009) and work on the way back, half of force times distance (eV), distorted molecules. Atoms in the order of the SMILES, hydrogens last

## CP(C)[C@H]1C(=O)NC(=O)[C@H]1c1ccncc1

atom	x (Å)	y (Å)	z (Å)	dx (Å)	dy (Å)	dz (Å)	Fx (eV/Å)	Fy (eV/Å)	Fz (eV/Å)	work (eV)
C1	2.07	-0.72	-0.31	-0.01	0.02	-0.02	1.27	-0.05	0.20	0.01
P2	1.38	0.50	0.88	0.01	0.02	0.00	-0.22	-0.18	-0.07	0.00
C3	2.36	0.00	2.33	0.01	-0.02	-0.03	-0.62	1.73	1.45	0.04
C4	-0.26	-0.38	1.33	-0.02	0.00	0.01	0.83	1.02	-0.12	0.01
C5	-0.76	0.28	2.59	0.03	0.02	0.02	-2.82	1.34	-3.47	0.06
O6	-0.43	0.12	3.69	-0.02	0.00	-0.02	1.45	-0.59	3.74	0.05
N7	-1.83	1.17	2.21	-0.03	0.05	0.02	2.36	-2.62	-2.29	0.12
C8	-2.17	1.03	0.83	-0.02	0.00	-0.02	1.27	-0.58	3.13	0.04
O9	-2.96	1.72	0.31	-0.01	0.00	0.02	-1.47	1.05	-1.71	0.01
C10	-1.38	-0.17	0.33	0.00	0.00	0.04	-0.12	0.50	-1.97	0.04
C11	-1.03	-0.04	-1.18	-0.01	0.00	-0.02	-0.24	0.30	2.65	0.03
C12	-1.08	-1.13	-1.97	-0.04	0.03	0.01	0.35	-1.12	-1.26	0.03
C13	-0.65	-1.04	-3.29	-0.02	0.00	0.01	0.53	0.81	-1.77	0.01
N14	-0.19	0.11	-3.89	0.01	0.01	-0.04	-0.73	-0.36	1.83	0.04
C15	-0.20	1.20	-3.05	0.00	0.02	0.00	-0.12	-2.39	-0.77	0.02
C16	-0.58	1.13	-1.73	0.02	-0.03	-0.01	-0.06	3.07	1.03	0.05
H17	1.61	-0.66	-1.29	0.00	0.02	-0.02	-0.06	-0.18	0.00	0.00
H18	3.17	-0.49	-0.44	0.03	0.00	-0.03	-1.10	-0.06	0.14	0.02
H19	2.04	-1.74	0.12	0.04	0.02	0.03	-0.21	0.24	-0.33	0.01
H20	1.98	0.57	3.26	-0.03	0.00	0.03	0.60	-0.87	-1.34	0.03
H21	2.34	-1.05	2.55	0.04	0.00	-0.02	-0.18	-0.92	0.10	0.00
H22	3.39	0.29	2.16	0.00	0.00	0.00	0.24	0.16	-0.08	0.00
H23	-0.03	-1.40	1.52	0.01	0.04	0.01	0.08	-0.80	0.17	0.01
H24	-2.30	1.74	2.83	-0.04	-0.01	0.00	-0.96	1.26	1.24	-0.01
H25	-2.07	-1.01	0.41	0.00	0.00	0.02	-0.21	-0.21	0.06	0.00
H26	-1.36	-2.11	-1.64	0.02	0.01	-0.04	-0.35	-0.38	0.41	0.01
H27	-0.69	-1.92	-3.94	-0.05	-0.01	0.02	0.10	0.48	0.38	0.00
H28	0.13	2.09	-3.47	0.00	-0.01	0.04	0.40	1.14	-0.53	0.02
H29	-0.57	2.12	-1.14	0.00	0.05	0.00	0.01	-1.81	-0.82	0.05

Sum of the work: 0.72 eV. Energy above the relaxed shape: 0.71 eV

## CC(C)C(=O)/C=C\[C@H](O)CN

atom	x (Å)	y (Å)	z (Å)	dx (Å)	dy (Å)	dz (Å)	Fx (eV/Å)	Fy (eV/Å)	Fz (eV/Å)	work (eV)
C1	2.62	-1.15	-1.36	0.00	0.00	0.02	0.51	-0.66	-0.50	0.00
C2	1.14	-1.40	-1.70	0.00	-0.03	-0.01	0.22	2.04	0.82	0.03
C3	0.80	-2.83	-1.58	0.03	0.02	0.05	-1.06	-1.28	-3.01	0.10
C4	0.34	-0.54	-0.71	0.02	0.02	-0.01	-1.14	-1.78	1.69	0.04
O5	-0.24	-1.08	0.26	0.00	0.00	0.01	0.91	0.77	-1.43	0.01
C6	0.28	0.90	-0.91	0.01	0.00	0.04	0.47	1.02	-1.12	0.02
C7	-0.58	1.77	-0.35	-0.01	0.02	-0.01	0.08	-0.85	0.24	0.01
C8	-1.58	1.44	0.69	-0.01	0.00	-0.03	1.00	0.38	1.00	0.02
O9	-2.55	2.46	0.67	0.01	0.01	-0.01	-0.85	-0.06	1.03	0.01
C10	-0.89	1.43	2.11	0.04	0.02	0.01	-1.63	-1.58	-0.73	0.05
N11	-2.00	1.24	3.08	0.00	-0.02	-0.01	0.99	1.77	-0.50	0.02
H12	3.27	-1.65	-2.09	0.03	0.04	0.01	-0.21	-0.13	0.15	0.00
H13	2.92	-0.12	-1.41	0.02	-0.02	0.00	-0.14	0.57	0.17	0.01
H14	2.87	-1.56	-0.38	0.01	-0.02	0.01	-0.15	0.09	-0.08	0.00
H15	0.93	-0.96	-2.69	0.00	0.02	0.00	0.11	-0.44	0.05	0.00
H16	-0.28	-3.00	-1.86	0.00	0.00	-0.02	0.89	0.08	0.47	0.00
H17	1.38	-3.43	-2.35	0.02	-0.02	0.00	-0.46	0.62	0.78	0.01
H18	0.98	-3.26	-0.64	0.01	-0.01	0.00	0.19	-0.30	1.36	0.00
H19	0.93	1.28	-1.71	0.00	0.00	0.01	-0.19	-0.11	0.40	0.00
H20	-0.57	2.81	-0.62	-0.02	0.01	0.01	0.11	0.17	-0.21	0.00
H21	-2.00	0.45	0.55	0.01	0.00	0.02	-0.17	-0.17	-0.14	0.00
H22	-3.00	2.39	1.54	-0.01	-0.01	0.00	0.51	0.11	-0.94	0.00
H23	-0.43	2.36	2.30	0.01	-0.01	0.03	0.45	1.01	0.16	0.00
H24	-0.15	0.62	2.14	0.03	0.00	0.01	-0.02	0.14	-0.05	0.00
H25	-1.68	1.54	3.98	0.01	0.01	-0.03	-0.21	-0.20	0.24	0.01
H26	-2.30	0.30	3.11	-0.01	0.01	-0.03	-0.20	-1.23	0.14	0.01

Sum of the work: 0.37 eV. Energy above the relaxed shape: 0.34 eV

## CC#C[C@H]1C[C@H]1/C=C\P(C)C

atom	x (Å)	y (Å)	z (Å)	dx (Å)	dy (Å)	dz (Å)	Fx (eV/Å)	Fy (eV/Å)	Fz (eV/Å)	work (eV)
C1	4.76	0.21	0.44	0.00	0.03	0.00	0.29	-2.03	-1.01	0.03
C2	3.47	-0.21	0.97	0.01	0.02	-0.01	-1.30	-0.80	0.78	0.02
C3	2.40	-0.61	1.42	0.00	-0.02	-0.01	0.72	0.68	-0.32	0.01
C4	1.10	-0.99	1.96	-0.03	0.01	0.01	1.50	-1.07	-0.65	0.03
C5	0.29	-0.05	2.72	0.00	-0.03	-0.01	-0.41	1.75	1.33	0.03
C6	-0.18	-0.43	1.34	-0.01	0.02	-0.02	-0.29	-1.31	1.36	0.03
C7	-0.12	0.52	0.28	-0.02	0.00	0.03	0.51	1.45	-2.27	0.04
C8	-0.96	0.62	-0.79	0.01	0.00	-0.03	-0.26	-1.58	2.27	0.04
P9	-2.47	-0.42	-0.99	-0.03	0.00	-0.02	1.04	0.27	0.04	0.02
C10	-3.65	0.94	-1.22	0.03	0.02	0.01	-1.32	-0.76	-0.86	0.03
C11	-2.18	-0.90	-2.75	0.01	0.00	-0.02	-0.02	-0.02	0.87	0.01
H12	5.05	1.12	0.88	0.00	-0.03	0.04	0.35	1.45	0.17	0.02
H13	4.69	0.23	-0.67	-0.03	-0.03	-0.03	0.22	0.42	0.72	0.02
H14	5.57	-0.51	0.69	0.04	0.03	-0.01	-0.80	0.36	-0.09	0.01
H15	1.10	-2.04	2.27	0.03	-0.01	0.00	-0.33	0.49	-0.21	0.01
H16	0.68	1.00	2.83	0.00	0.02	0.00	-0.41	-1.17	-0.09	0.01
H17	-0.28	-0.41	3.60	-0.02	-0.02	0.02	0.37	0.25	-0.71	0.01
H18	-0.98	-1.14	1.31	0.01	0.01	-0.01	-0.18	-0.05	-0.06	0.00
H19	0.77	1.18	0.28	0.01	-0.01	0.00	-0.68	-0.35	0.10	0.00
H20	-0.77	1.38	-1.48	0.02	0.00	0.03	0.24	1.05	-1.14	0.01
H21	-3.89	1.41	-0.29	-0.01	-0.01	0.00	0.09	0.34	0.41	0.00
H22	-3.35	1.65	-1.98	-0.02	0.00	-0.02	0.35	0.43	-0.07	0.00
H23	-4.61	0.52	-1.61	0.00	0.04	-0.02	0.54	0.11	0.32	0.00
H24	-3.06	-1.38	-3.10	0.03	0.00	0.01	-0.71	-0.29	-0.39	0.01
H25	-1.38	-1.63	-2.80	-0.01	-0.02	0.00	0.22	0.19	-0.08	0.00
H26	-1.99	-0.02	-3.34	-0.02	0.01	0.02	0.28	0.19	-0.39	0.01

Sum of the work: 0.40 eV. Energy above the relaxed shape: 0.38 eV

## CO[C@](O)(CC(C)=O)Cc1ccncc1

atom	x (Å)	y (Å)	z (Å)	dx (Å)	dy (Å)	dz (Å)	Fx (eV/Å)	Fy (eV/Å)	Fz (eV/Å)	work (eV)
C1	-1.70	1.86	1.27	-0.02	-0.02	0.10	-2.13	-0.89	-7.21	0.33
O2	-0.51	1.43	0.74	0.00	0.04	0.21	0.62	0.56	-3.38	0.34
C3	0.12	0.32	1.31	-0.03	-0.01	0.11	1.68	1.41	-4.80	0.30
O4	0.25	0.61	2.54	-0.10	-0.01	-0.01	3.41	1.07	6.37	0.21
C5	1.52	0.29	0.49	0.04	0.07	0.04	-2.11	-2.64	-2.26	0.18
C6	2.20	1.57	0.43	-0.01	0.03	-0.07	0.87	1.07	7.45	0.25
C7	2.56	2.12	-0.91	0.00	-0.06	-0.10	-0.44	5.23	5.34	0.42
O8	2.44	2.04	1.70	-0.03	-0.03	0.14	-0.57	-1.18	-6.38	0.42
C9	-0.61	-0.96	1.14	0.04	0.01	-0.03	-1.92	1.34	6.68	0.13
C10	-0.89	-1.43	-0.09	0.01	0.09	0.12	-0.89	-4.79	-10.11	0.83
C11	-1.86	-0.80	-1.09	-0.10	0.09	0.02	9.02	-13.67	-1.56	1.08
C12	-1.88	-1.42	-2.33	0.05	0.02	0.05	-1.48	1.30	-1.57	0.06
N13	-1.19	-2.57	-2.70	0.12	-0.02	0.10	-10.73	8.39	-9.57	1.21
C14	-0.44	-3.07	-1.98	0.06	0.08	-0.05	8.37	-6.48	8.58	0.22
C15	-0.18	-2.66	-0.70	0.08	0.01	-0.05	0.10	2.34	6.49	0.15
H16	-1.52	2.26	2.11	-0.05	0.07	-0.08	0.53	2.46	6.87	0.20
H17	-2.11	2.71	0.60	-0.10	-0.02	0.01	0.80	-1.27	0.76	0.02
H18	-2.42	1.07	1.17	0.06	-0.06	-0.01	-0.71	-0.15	0.80	0.02
H19	1.13	1.15	2.68	0.04	-0.10	0.08	-2.13	-1.06	-0.63	0.01
H20	2.09	-0.56	0.89	-0.01	-0.02	-0.05	0.23	0.63	0.27	0.01
H21	1.29	-0.09	-0.59	0.00	0.00	-0.01	0.08	0.75	1.79	0.01
H22	3.14	1.46	-1.31	0.00	-0.03	0.11	2.57	-4.04	-3.32	0.12
H23	1.63	2.43	-1.27	-0.01	0.04	0.08	-1.13	0.10	-1.53	0.05
H24	3.22	3.01	-0.72	0.10	-0.09	-0.07	-0.82	-0.52	-0.32	0.01
H25	-1.63	-0.79	1.77	-0.04	0.00	0.08	2.12	-0.50	-1.14	0.09
H26	-0.03	-1.67	1.70	0.07	0.03	-0.06	0.13	-0.49	0.44	0.02
H27	-2.23	-0.03	-0.88	0.05	-0.04	-0.03	-6.04	11.51	2.89	0.42
H28	-2.55	-0.87	-3.16	0.04	0.10	-0.07	1.63	-1.73	1.71	0.11
H29	0.02	-3.98	-2.28	0.02	0.07	0.00	0.75	-0.91	-0.40	0.02
H30	0.51	-3.36	0.07	0.10	-0.15	0.06	-1.80	2.17	-2.25	0.32

Sum of the work: 7.58 eV. Energy above the relaxed shape: 7.38 eV